# Enthalpies of isomers of C5H10NP, computed (isolated molecules, 298.15 K, ±0.3 kcal/mol)

isomer,ΔH relative to the lowest isomer listed (kcal/mol)
CP(C)C#CCN,0.0
C#CC[P@@H]N(C)C,13.4
CP(C)C1=C[C@@H]1N,16.3